Isomers (computed, isolated molecules, 298.15 K):

**C8H13BrO (±0.2 kcal/mol)**

isomer	relative enthalpy (kcal/mol)
CC[C@@H]1CCC(=O)[C@H](Br)C1	1.5
CC[C@@H]1CCC(=O)[C@@H](Br)C1	0.0

**C7H9ClO (±0.19 kcal/mol)**

isomer	relative enthalpy (kcal/mol)
O[C@H]1C=C[C@H](CCl)C=C1	0.1
O[C@H]1C=C[C@@H](CCl)C=C1	0.0

**C13H12F3N5 (±0.3 kcal/mol)**

isomer	relative enthalpy (kcal/mol)
FC(F)N1CC[C@@H](F)[C@H]1/N=N/c1cccc2ncncc12	1.0
FC(F)N1CC[C@@H](F)[C@@H]1/N=N/c1cccc2ncncc12	0.0

**C6H4N2O5 (±0.6 kcal/mol)**

isomer	relative enthalpy (kcal/mol)
O=C(O)c1cc(O)nc(C(=O)O)n1	0.0
O=C(OO)c1ncccc1[N+](=O)[O-]	152.5